# Bonds broken and formed (computed, isolated molecules, 298.15 K, bond dissociation enthalpies in kJ/mol, machine-learned potential, ±2 kJ/mol)

CCN(C)C(=O)CC=O + hydrogen bromide (Br) → O=CBr + CCN(C)C(C)=O: ΔH 1.6 kJ/mol
  broken: C-C in CCN(C)C(=O)CC=O 333.7, Br-H in hydrogen bromide (Br) 364.7
  formed: C-Br in O=CBr 283.1, C-H in CCN(C)C(C)=O 413.7

CCN(C)C(=O)CN + methane (C) → CCN(C)C + NCC=O: ΔH 116.1 kJ/mol
  broken: N-C in CCN(C)C(=O)CN 375.4, C-H in methane (C) 438.0
  formed: N-C in CCN(C)C 325.5, C-H in NCC=O 371.8

CN(C)C(=O)CC1CC1 + hydrogen sulfide (S) → CN(C)C(=O)S + methylcyclopropane (CC1CC1): ΔH 0.9 kJ/mol
  broken: C-C in CN(C)C(=O)CC1CC1 340.3, S-H in hydrogen sulfide (S) 380.5
  formed: C-S in CN(C)C(=O)S 307.7, C-H in methylcyclopropane (CC1CC1) 412.2

CN(C)C(=O)CC1CO1 + hydrogen chloride (Cl) → CN(C)C(=O)CCl + ethylene oxide (C1CO1): ΔH 57.3 kJ/mol
  broken: C-C in CN(C)C(=O)CC1CO1 390.2, Cl-H in hydrogen chloride (Cl) 431.1
  formed: C-Cl in CN(C)C(=O)CCl 329.2, C-H in ethylene oxide (C1CO1) 434.8

CN(C)C(=O)CCCl + hydrogen sulfide (S) → CN(C)C(=O)CS + chloromethane (CCl): ΔH 29.1 kJ/mol
  broken: C-C in CN(C)C(=O)CCCl 360.1, S-H in hydrogen sulfide (S) 380.5
  formed: C-S in CN(C)C(=O)CS 296.7, C-H in chloromethane (CCl) 414.8